Calculated conformers of FC(F)c1ncncc1O[C@@H]1CCCC[C@@H]2CCCC[C@H]2C1 (isolated molecules, atoms numbered as in the SMILES, hydrogens last, from a machine-learned potential, ±0.1 kcal/mol):

conformer  shape                                                                                                     relative energy (kcal/mol)
1          F1-C2-C4-N5 -120°; C8-C9-O10-C11 7°; C9-O10-C11-C12 -161°; C15 on C16 equatorial; C22 on C21 equatorial   0.00
2          F1-C2-C4-N5 -121°; C8-C9-O10-C11 93°; C9-O10-C11-C12 -82°; C15 on C16 equatorial; C22 on C21 equatorial   1.31
3          F1-C2-C4-N5 -101°; C8-C9-O10-C11 126°; C9-O10-C11-C12 -51°; C15 on C16 equatorial; C22 on C21 equatorial  1.44
4          F1-C2-C4-N5 121°; C8-C9-O10-C11 6°; C9-O10-C11-C12 -83°; C15 on C16 equatorial; C22 on C21 equatorial     1.56
5          F1-C2-C4-N5 -123°; C8-C9-O10-C11 89°; C9-O10-C11-C12 -81°; C15 on C16 equatorial; C22 on C21 equatorial   2.52